## Heats of reaction (calculated, gas phase, 298.15 K, ±3 kJ/mol)

| reaction | type | ΔH (kJ/mol) |
| --- | --- | --- |
| Sc1cncs1 + O[N+](=O)[O-] -> O=[N+]([O-])c1ncc(S)s1 + O | nitration of the aromatic ring with nitric acid | -97.2 |
| Sc1cncs1 + O[N+](=O)[O-] -> O=[N+]([O-])c1ncsc1S + O | nitration of the aromatic ring with nitric acid | -108.3 |
| [SiH3]c1cncs1 + ClCl -> [SiH3]c1cnc(Cl)s1 + Cl | chlorination of the aromatic ring | -111.7 |
| [SiH3]c1cncs1 + O[N+](=O)[O-] -> O=[N+]([O-])c1ncsc1[SiH3] + O | nitration of the aromatic ring with nitric acid | -118.1 |
| C#Cc1ccc(C#C)s1 + [H][H] -> C#Cc1ccc(C=C)s1 | hydrogenation of the C#C bond to C=C | -178.2 |
| C#Cc1ccc(C#C)s1 + O[N+](=O)[O-] -> C#Cc1cc([N+](=O)[O-])c(C#C)s1 + O | nitration of the aromatic ring with nitric acid | -104.7 |
| C#Cc1ccc(C#N)s1 + C -> C#C + Cc1ccc(C#N)s1 | exchange of groups with methane | 26.1 |
| C#Cc1ccc(C#N)s1 + ClCl -> C#Cc1sc(C#N)cc1Cl + Cl | chlorination of the aromatic ring | -109.7 |